Computed tautomers (isolated molecules, 298.15 K, machine-learned potential, ±0.02 eV)

tautomer A: tautomer B | ΔH (A to B) (eV) | ΔG (A to B) (eV)
- CC(=O)c1cccc(F)n1: C=C(O)c1cccc(F)n1 | 0.374 | 0.406
- CC(=O)c1cccc(N)n1: C=C(O)c1cccc(N)n1 | 0.362 | 0.394
- CC(=O)c1cccc(N)n1: C=C(O)c1cccc(=N)[nH]1 | 1.148 | 1.169
- CC(=O)c1cccc(N)n1: CC(=O)c1cccc(=N)[nH]1 | 0.554 | 0.559
- CC(=O)c1cccc(S(C)(=O)=O)n1: C=C(O)c1cccc(S(C)(=O)=O)n1 | 0.377 | 0.408